Enthalpies of homolysis (computed, gas phase, 298.15 K, from a machine-learned potential, ±0.5 kcal/mol)

C=CC(C)=NC

{"bond": "C-H", "radicals_formed": "[CH]=CC(C)=NC + hydrogen atom, [H]", "enthalpy_of_homolysis_kcal_per_mol": 111.2}
{"bond": "C-H", "radicals_formed": "C=[C]C(C)=NC + hydrogen atom, [H]", "enthalpy_of_homolysis_kcal_per_mol": 103.1}
{"bond": "C-C", "radicals_formed": "vinyl radical, [CH]=C + C[C]=NC", "enthalpy_of_homolysis_kcal_per_mol": 99.1}
{"bond": "C-H", "radicals_formed": "[CH2]C(C=C)=NC + hydrogen atom, [H]", "enthalpy_of_homolysis_kcal_per_mol": 92.6}
{"bond": "C-C", "radicals_formed": "C=C[C]=NC + methyl radical, [CH3]", "enthalpy_of_homolysis_kcal_per_mol": 86.0}
{"bond": "C-H", "radicals_formed": "[CH2]N=C(C)C=C + hydrogen atom, [H]", "enthalpy_of_homolysis_kcal_per_mol": 81.8}
{"bond": "C-N", "radicals_formed": "C=CC(C)=[N] + methyl radical, [CH3]", "enthalpy_of_homolysis_kcal_per_mol": 72.6}

N#Cc1ccc(C=NOC(=O)CCO)cc1

{"bond": "C-C", "radicals_formed": "[C]#N + O=C(CCO)ON=Cc1cc[c]cc1", "enthalpy_of_homolysis_kcal_per_mol": 133.0}
{"bond": "C-H", "radicals_formed": "N#Cc1[c]cc(C=NOC(=O)CCO)cc1 + hydrogen atom, [H]", "enthalpy_of_homolysis_kcal_per_mol": 114.8}
{"bond": "C-H", "radicals_formed": "N#Cc1c[c]c(C=NOC(=O)CCO)cc1 + hydrogen atom, [H]", "enthalpy_of_homolysis_kcal_per_mol": 113.9}
{"bond": "C-C", "radicals_formed": "N#Cc1cc[c]cc1 + [CH]=NOC(=O)CCO", "enthalpy_of_homolysis_kcal_per_mol": 112.1}
{"bond": "O-H", "radicals_formed": "N#Cc1ccc(C=NOC(=O)CC[O])cc1 + hydrogen atom, [H]", "enthalpy_of_homolysis_kcal_per_mol": 107.8}
{"bond": "C-H", "radicals_formed": "N#Cc1ccc([C]=NOC(=O)CCO)cc1 + hydrogen atom, [H]", "enthalpy_of_homolysis_kcal_per_mol": 105.2}
{"bond": "C-O", "radicals_formed": "[CH2]CC(=O)ON=Cc1ccc(C#N)cc1 + hydroxyl radical, [OH]", "enthalpy_of_homolysis_kcal_per_mol": 96.3}
{"bond": "C-H", "radicals_formed": "N#Cc1ccc(C=NOC(=O)[CH]CO)cc1 + hydrogen atom, [H]", "enthalpy_of_homolysis_kcal_per_mol": 96.2}
{"bond": "C-H", "radicals_formed": "N#Cc1ccc(C=NOC(=O)C[CH]O)cc1 + hydrogen atom, [H]", "enthalpy_of_homolysis_kcal_per_mol": 95.1}
{"bond": "C-C", "radicals_formed": "N#Cc1ccc(C=NO[C]=O)cc1 + [CH2]CO", "enthalpy_of_homolysis_kcal_per_mol": 94.6}
{"bond": "C-C", "radicals_formed": "[CH2]C(=O)ON=Cc1ccc(C#N)cc1 + [CH2]O", "enthalpy_of_homolysis_kcal_per_mol": 85.1}
{"bond": "C-O", "radicals_formed": "N#Cc1ccc(C=N[O])cc1 + O=[C]CCO", "enthalpy_of_homolysis_kcal_per_mol": 72.9}
{"bond": "N-O", "radicals_formed": "[N]=Cc1ccc(C#N)cc1 + [O]C(=O)CCO", "enthalpy_of_homolysis_kcal_per_mol": 53.9}

Cc1ccncc1CN

{"bond": "C-H", "radicals_formed": "Cc1[c]cncc1CN + hydrogen atom, [H]", "enthalpy_of_homolysis_kcal_per_mol": 112.9}
{"bond": "C-H", "radicals_formed": "Cc1c[c]ncc1CN + hydrogen atom, [H]", "enthalpy_of_homolysis_kcal_per_mol": 107.3}
{"bond": "C-H", "radicals_formed": "Cc1ccn[c]c1CN + hydrogen atom, [H]", "enthalpy_of_homolysis_kcal_per_mol": 107.0}
{"bond": "C-C", "radicals_formed": "methyl radical, [CH3] + NCc1[c]ccnc1", "enthalpy_of_homolysis_kcal_per_mol": 103.5}
{"bond": "N-H", "radicals_formed": "Cc1ccncc1C[NH] + hydrogen atom, [H]", "enthalpy_of_homolysis_kcal_per_mol": 100.7}
{"bond": "C-C", "radicals_formed": "Cc1[c]cncc1 + [CH2]N", "enthalpy_of_homolysis_kcal_per_mol": 95.9}
{"bond": "C-H", "radicals_formed": "[CH2]c1ccncc1CN + hydrogen atom, [H]", "enthalpy_of_homolysis_kcal_per_mol": 91.1}
{"bond": "C-H", "radicals_formed": "Cc1ccncc1[CH]N + hydrogen atom, [H]", "enthalpy_of_homolysis_kcal_per_mol": 80.6}
{"bond": "C-N", "radicals_formed": "[CH2]c1cnccc1C + amino radical, [NH2]", "enthalpy_of_homolysis_kcal_per_mol": 73.2}

C#CCC(CN)C(=O)NCNC(C)=O

{"bond": "C-H", "radicals_formed": "[C]#CCC(CN)C(=O)NCNC(C)=O + hydrogen atom, [H]", "enthalpy_of_homolysis_kcal_per_mol": 133.0}
{"bond": "C-C", "radicals_formed": "[C]#C + [CH2]C(CN)C(=O)NCNC(C)=O", "enthalpy_of_homolysis_kcal_per_mol": 125.5}
{"bond": "N-H", "radicals_formed": "C#CCC(CN)C(=O)[N]CNC(C)=O + hydrogen atom, [H]", "enthalpy_of_homolysis_kcal_per_mol": 112.4}
{"bond": "N-H", "radicals_formed": "C#CCC(CN)C(=O)NC[N]C(C)=O + hydrogen atom, [H]", "enthalpy_of_homolysis_kcal_per_mol": 108.3}
{"bond": "C-N", "radicals_formed": "C#CCC([C]=O)CN + CC(=O)NC[NH]", "enthalpy_of_homolysis_kcal_per_mol": 101.7}
{"bond": "N-H", "radicals_formed": "C#CCC(C[NH])C(=O)NCNC(C)=O + hydrogen atom, [H]", "enthalpy_of_homolysis_kcal_per_mol": 100.8}
{"bond": "C-N", "radicals_formed": "C#CCC(CN)C(=O)NC[NH] + acetyl radical, C[C]=O", "enthalpy_of_homolysis_kcal_per_mol": 99.7}
{"bond": "C-H", "radicals_formed": "C#CCC(CN)C(=O)NCNC([CH2])=O + hydrogen atom, [H]", "enthalpy_of_homolysis_kcal_per_mol": 98.2}
{"bond": "C-N", "radicals_formed": "C#CCC(CN)C([NH])=O + [CH2]NC(C)=O", "enthalpy_of_homolysis_kcal_per_mol": 96.8}
{"bond": "C-H", "radicals_formed": "C#CCC(CN)C(=O)N[CH]NC(C)=O + hydrogen atom, [H]", "enthalpy_of_homolysis_kcal_per_mol": 95.7}
{"bond": "C-H", "radicals_formed": "C#CC[C](CN)C(=O)NCNC(C)=O + hydrogen atom, [H]", "enthalpy_of_homolysis_kcal_per_mol": 93.7}
{"bond": "C-H", "radicals_formed": "C#CCC([CH]N)C(=O)NCNC(C)=O + hydrogen atom, [H]", "enthalpy_of_homolysis_kcal_per_mol": 92.9}
{"bond": "C-N", "radicals_formed": "C#CCC(CN)C(=O)N[CH2] + CC([NH])=O", "enthalpy_of_homolysis_kcal_per_mol": 92.8}
{"bond": "C-C", "radicals_formed": "C#CC[CH]CN + CC(=O)NCN[C]=O", "enthalpy_of_homolysis_kcal_per_mol": 91.2}
{"bond": "C-H", "radicals_formed": "C#C[CH]C(CN)C(=O)NCNC(C)=O + hydrogen atom, [H]", "enthalpy_of_homolysis_kcal_per_mol": 89.3}
{"bond": "C-C", "radicals_formed": "C#CCC(CN)C(=O)NCN[C]=O + methyl radical, [CH3]", "enthalpy_of_homolysis_kcal_per_mol": 88.9}
{"bond": "C-N", "radicals_formed": "C#CCC([CH2])C(=O)NCNC(C)=O + amino radical, [NH2]", "enthalpy_of_homolysis_kcal_per_mol": 88.4}
{"bond": "C-C", "radicals_formed": "C#CC[CH]C(=O)NCNC(C)=O + [CH2]N", "enthalpy_of_homolysis_kcal_per_mol": 79.5}
{"bond": "C-C", "radicals_formed": "C#C[CH2] + CC(=O)NCNC(=O)[CH]CN", "enthalpy_of_homolysis_kcal_per_mol": 74.9}

CC(=O)c1ccc2nc(N)[nH]c2c1

{"bond": "C-H", "radicals_formed": "CC(=O)c1c[c]c2nc(N)[nH]c2c1 + hydrogen atom, [H]", "enthalpy_of_homolysis_kcal_per_mol": 114.7}
{"bond": "C-H", "radicals_formed": "CC(=O)c1[c]c2[nH]c(N)nc2cc1 + hydrogen atom, [H]", "enthalpy_of_homolysis_kcal_per_mol": 113.4}
{"bond": "C-N", "radicals_formed": "CC(=O)c1ccc2n[c][nH]c2c1 + amino radical, [NH2]", "enthalpy_of_homolysis_kcal_per_mol": 112.6}
{"bond": "C-H", "radicals_formed": "CC(=O)c1[c]cc2nc(N)[nH]c2c1 + hydrogen atom, [H]", "enthalpy_of_homolysis_kcal_per_mol": 112.1}
{"bond": "C-C", "radicals_formed": "acetyl radical, C[C]=O + Nc1nc2cc[c]cc2[nH]1", "enthalpy_of_homolysis_kcal_per_mol": 100.1}
{"bond": "C-H", "radicals_formed": "[CH2]C(=O)c1ccc2nc(N)[nH]c2c1 + hydrogen atom, [H]", "enthalpy_of_homolysis_kcal_per_mol": 96.8}
{"bond": "N-H", "radicals_formed": "CC(=O)c1ccc2nc([NH])[nH]c2c1 + hydrogen atom, [H]", "enthalpy_of_homolysis_kcal_per_mol": 88.7}
{"bond": "N-H", "radicals_formed": "CC(=O)c1ccc2c(c1)[N]C(N)=N2 + hydrogen atom, [H]", "enthalpy_of_homolysis_kcal_per_mol": 88.2}
{"bond": "C-C", "radicals_formed": "methyl radical, [CH3] + Nc1nc2ccc([C]=O)cc2[nH]1", "enthalpy_of_homolysis_kcal_per_mol": 84.7}

CC(=O)SCO

{"bond": "O-H", "radicals_formed": "CC(=O)SC[O] + hydrogen atom, [H]", "enthalpy_of_homolysis_kcal_per_mol": 108.1}
{"bond": "C-H", "radicals_formed": "[CH2]C(=O)SCO + hydrogen atom, [H]", "enthalpy_of_homolysis_kcal_per_mol": 96.9}
{"bond": "C-H", "radicals_formed": "CC(=O)S[CH]O + hydrogen atom, [H]", "enthalpy_of_homolysis_kcal_per_mol": 92.5}
{"bond": "C-O", "radicals_formed": "[CH2]SC(C)=O + hydroxyl radical, [OH]", "enthalpy_of_homolysis_kcal_per_mol": 90.2}
{"bond": "C-C", "radicals_formed": "methyl radical, [CH3] + O=[C]SCO", "enthalpy_of_homolysis_kcal_per_mol": 85.5}
{"bond": "C-S", "radicals_formed": "acetyl radical, C[C]=O + OC[S]", "enthalpy_of_homolysis_kcal_per_mol": 76.5}
{"bond": "C-S", "radicals_formed": "CC(=O)[S] + [CH2]O", "enthalpy_of_homolysis_kcal_per_mol": 76.3}